Computed reaction enthalpies from bond strengths (gas phase, 298.15 K, bond dissociation enthalpies in kcal/mol, machine-learned potential, ±0.5 kcal/mol)

NC(F)Cl + CCl → CC(F)Cl + NCl: ΔH 23.5 kcal/mol
  broken: C-N in NC(F)Cl 94.3, C-Cl in CCl 83.6
  formed: C-C in CC(F)Cl 93.1, N-Cl in NCl 61.3

O=CC(F)Cl + BrBr → FC(Cl)Br + O=CBr: ΔH -7.8 kcal/mol
  broken: C-C in O=CC(F)Cl 79.0, Br-Br in BrBr 46.0
  formed: C-Br in FC(Cl)Br 65.1, C-Br in O=CBr 67.7

C#CC(N)(C#N)CC + S → NS + C#CC(C#N)CC: ΔH 10.1 kcal/mol
  broken: N-C in C#CC(N)(C#N)CC 68.0, S-H in S 90.9
  formed: N-S in NS 66.6, C-H in C#CC(C#N)CC 82.2

C#CCC(C)(N)C#N + O → C#CCC(C)(O)C#N + N: ΔH 3.4 kcal/mol
  broken: C-N in C#CCC(C)(N)C#N 79.2, O-H in O 118.6
  formed: C-O in C#CCC(C)(O)C#N 87.2, N-H in N 107.2